Isomers of C5H5NO3, calculated (gas phase, 298.15 K, ±0.8 kJ/mol)

isomer	ΔH relative to the lowest isomer listed (kJ/mol)
N#C/C(O)=C/C(=O)CO	0
N#C/C(O)=C\C(=O)CO	37